Distorted molecules: computed positions (Å), relaxed positions (Å), forces (eV/Å, ±0.009) and work on the way back, half of force times distance (eV); atoms in the order of the SMILES, hydrogens last

C=Cc1ccc([C@@H]2CO2)o1

| atom | x (Å) | y (Å) | z (Å) | x0 (Å) | y0 (Å) | z0 (Å) | Fx (eV/Å) | Fy (eV/Å) | Fz (eV/Å) | work (eV) |
| --- | --- | --- | --- | --- | --- | --- | --- | --- | --- | --- |
| C1 | 0.238 | 3.173 | 1.070 | 0.238 | 3.173 | 1.070 | 0.076 | 0.052 | 0.029 | 0.000 |
| C2 | -0.840 | 2.499 | 0.657 | -0.840 | 2.499 | 0.657 | 0.072 | -0.115 | -0.011 | 0.000 |
| C3 | -0.854 | 1.097 | 0.312 | -0.854 | 1.097 | 0.312 | 0.142 | -0.151 | -0.006 | 0.000 |
| C4 | -1.857 | 0.266 | -0.092 | -1.857 | 0.266 | -0.092 | 0.485 | -0.848 | -0.099 | 0.000 |
| C5 | -1.271 | -1.023 | -0.282 | -1.271 | -1.023 | -0.282 | 3.227 | 0.473 | 0.715 | 0.000 |
| C6 | 0.174 | -0.865 | 0.047 | 0.043 | -0.880 | 0.017 | -8.702 | 0.772 | -1.570 | 0.588 |
| C7 | 1.180 | -1.810 | -0.004 | 1.180 | -1.810 | -0.004 | 3.019 | -1.353 | 0.371 | 0.000 |
| C8 | 1.617 | -2.440 | -1.256 | 1.617 | -2.440 | -1.256 | 0.148 | -0.160 | -0.125 | 0.000 |
| O9 | 0.841 | -3.160 | -0.297 | 0.841 | -3.160 | -0.297 | -0.258 | 0.212 | 0.021 | 0.000 |
| O10 | 0.319 | 0.400 | 0.385 | 0.319 | 0.400 | 0.385 | 1.445 | 1.407 | 0.658 | 0.000 |
| H11 | 1.197 | 2.684 | 1.175 | 1.197 | 2.684 | 1.175 | -0.018 | 0.016 | -0.007 | 0.000 |
| H12 | 0.175 | 4.223 | 1.308 | 0.175 | 4.223 | 1.308 | -0.005 | 0.002 | 0.002 | 0.000 |
| H13 | -1.793 | 3.000 | 0.558 | -1.793 | 3.000 | 0.558 | -0.007 | -0.024 | -0.002 | 0.000 |
| H14 | -2.887 | 0.547 | -0.228 | -2.887 | 0.547 | -0.228 | 0.021 | -0.025 | 0.000 | 0.000 |
| H15 | -1.749 | -1.938 | -0.586 | -1.749 | -1.938 | -0.586 | 0.044 | -0.024 | 0.012 | 0.000 |
| H16 | 1.911 | -1.678 | 0.786 | 1.911 | -1.678 | 0.786 | 0.321 | -0.245 | -0.033 | 0.000 |
| H17 | 2.642 | -2.772 | -1.356 | 2.642 | -2.772 | -1.356 | -0.005 | -0.011 | 0.000 | 0.000 |
| H18 | 1.090 | -2.189 | -2.168 | 1.090 | -2.189 | -2.168 | -0.003 | 0.020 | 0.044 | 0.000 |

Sum of the work: 0.588 eV. Energy above the relaxed shape: 0.620 eV

C=C(C)/C(CO)=N\C

| atom | x (Å) | y (Å) | z (Å) | x0 (Å) | y0 (Å) | z0 (Å) | Fx (eV/Å) | Fy (eV/Å) | Fz (eV/Å) | work (eV) |
| --- | --- | --- | --- | --- | --- | --- | --- | --- | --- | --- |
| C1 | -1.882 | -0.610 | -0.229 | -1.861 | -0.640 | -0.226 | 3.331 | -1.842 | 1.783 | 0.065 |
| C2 | -0.770 | 0.089 | -0.576 | -0.786 | 0.084 | -0.543 | -0.723 | -1.254 | 1.508 | 0.034 |
| C3 | -0.823 | 1.176 | -1.550 | -0.834 | 1.218 | -1.527 | -1.233 | 2.787 | 1.269 | 0.080 |
| C4 | 0.565 | -0.220 | 0.077 | 0.542 | -0.242 | 0.049 | -1.494 | -0.682 | -4.806 | 0.092 |
| C5 | 1.638 | -0.679 | -0.871 | 1.635 | -0.637 | -0.922 | 0.405 | 1.532 | -2.404 | 0.093 |
| O6 | 2.851 | -0.932 | -0.241 | 2.833 | -0.938 | -0.267 | 0.048 | -0.351 | -0.882 | 0.012 |
| N7 | 0.879 | -0.231 | 1.246 | 0.867 | -0.233 | 1.278 | 0.527 | 0.138 | 5.143 | 0.079 |
| C8 | -0.051 | 0.135 | 2.303 | -0.068 | 0.152 | 2.318 | -0.943 | 0.337 | -0.410 | 0.008 |
| H9 | -2.791 | -0.454 | -0.675 | -2.824 | -0.431 | -0.673 | -2.058 | 0.497 | -1.039 | 0.039 |
| H10 | -1.806 | -1.521 | 0.477 | -1.800 | -1.461 | 0.474 | -0.122 | 1.765 | -1.087 | 0.054 |
| H11 | -0.236 | 1.026 | -2.393 | -0.225 | 1.008 | -2.407 | 1.045 | -0.447 | -1.598 | 0.021 |
| H12 | -1.863 | 1.400 | -1.854 | -1.857 | 1.396 | -1.854 | 0.516 | -0.319 | 0.028 | 0.002 |
| H13 | -0.449 | 2.151 | -1.095 | -0.446 | 2.134 | -1.080 | -0.290 | -1.107 | -0.399 | 0.006 |
| H14 | 1.799 | 0.178 | -1.636 | 1.790 | 0.182 | -1.632 | -0.247 | -1.155 | 0.998 | 0.001 |
| H15 | 1.290 | -1.528 | -1.496 | 1.283 | -1.500 | -1.498 | 0.090 | 0.207 | 0.539 | 0.002 |
| H16 | 2.637 | -0.818 | 0.675 | 2.631 | -0.811 | 0.675 | -0.041 | 0.088 | 1.226 | 0.000 |
| H17 | 0.405 | 0.795 | 3.000 | 0.443 | 0.828 | 3.000 | 0.770 | 0.541 | 0.430 | 0.024 |
| H18 | -0.957 | 0.663 | 1.944 | -0.978 | 0.624 | 1.946 | 0.361 | -0.451 | 0.017 | 0.005 |
| H19 | -0.361 | -0.718 | 2.902 | -0.343 | -0.735 | 2.888 | 0.055 | -0.287 | -0.315 | 0.005 |

Sum of the work: 0.622 eV. Energy above the relaxed shape: 0.619 eV